**Computed conformers (gas phase, atoms numbered as in the SMILES, hydrogens last, ±0.4 kJ/mol)**

CC[C@](N)(C#N)Cc1ccc(OC)cc1:

conformer,shape,relative energy (kJ/mol)
1,C1-C2-C3-N4 60°; C2-C3-N4-H21 -65°; C2-C3-C7-C8 -177°; C3-C7-C8-C9 -85°; C10-C11-O12-C13 0°,0.0
2,C1-C2-C3-N4 179°; C2-C3-N4-H21 -62°; C2-C3-C7-C8 -174°; C3-C7-C8-C9 -84°; C10-C11-O12-C13 1°,1.3
3,C1-C2-C3-N4 -61°; C2-C3-N4-H21 -63°; C2-C3-C7-C8 180°; C3-C7-C8-C9 -85°; C10-C11-O12-C13 -180°,5.3
4,C1-C2-C3-N4 58°; C2-C3-N4-H21 -65°; C2-C3-C7-C8 56°; C3-C7-C8-C9 81°; C10-C11-O12-C13 -180°,5.4

S[C@H]1O[C@@H]1Oc1ccccc1:

conformer,shape,relative energy (kJ/mol)
1,H12-S1-C2-O3 88°; O3-C4-O5-C6 87°; C4-O5-C6-C7 -21°,0.0
2,H12-S1-C2-O3 -52°; O3-C4-O5-C6 85°; C4-O5-C6-C7 161°,1.6
3,H12-S1-C2-O3 179°; O3-C4-O5-C6 87°; C4-O5-C6-C7 162°,6.2
4,H12-S1-C2-O3 90°; O3-C4-O5-C6 -166°; C4-O5-C6-C7 15°,6.8

O/N=C/[C@H]1CCN[C@@H]2CCCN[C@H]12:

conformer,shape,relative energy (kJ/mol)
1,H14-O1-N2-C3 180°; N2-C3-C4-C5 118°,0.0
2,H14-O1-N2-C3 -180°; N2-C3-C4-C5 -4°,2.2
3,H14-O1-N2-C3 -180°; N2-C3-C4-C5 -119°,2.9
4,H14-O1-N2-C3 180°; N2-C3-C4-C5 115°,4.0

O/N=C/[C@H]1CCN[C@@H]2CCCN[C@@H]12:

conformer,shape,relative energy (kJ/mol)
1,H14-O1-N2-C3 -180°; N2-C3-C4-C5 108°; C3 on C4 axial; C9 on C8 equatorial; N12 on C13 equatorial; N7 on C8 equatorial; C4 on C13 equatorial,0.0
2,H14-O1-N2-C3 180°; N2-C3-C4-C5 15°; C3 on C4 axial; C9 on C8 equatorial; N12 on C13 equatorial; N7 on C8 equatorial; C4 on C13 equatorial,0.1
3,H14-O1-N2-C3 180°; N2-C3-C4-C5 -121°; C3 on C4 axial; C9 on C8 equatorial; N12 on C13 equatorial; N7 on C8 equatorial; C4 on C13 equatorial; hydrogen bond N12-H···N2 2.26 Å,1.6
4,H14-O1-N2-C3 180°; N2-C3-C4-C5 124°; C3 on C4 axial; C9 on C8 equatorial; N12 on C13 equatorial; N7 on C8 equatorial; C4 on C13 equatorial,3.4
5,H14-O1-N2-C3 -179°; N2-C3-C4-C5 -3°; C3 on C4 axial; C9 on C8 equatorial; N12 on C13 equatorial; N7 on C8 equatorial; C4 on C13 equatorial,3.9

O/N=C\[C@H]1CCN[C@H]2CCCN[C@H]12:

conformer,shape,relative energy (kJ/mol)
1,H14-O1-N2-C3 178°; N2-C3-C4-C5 100°; C3 on C4 equatorial; C9 on C8 equatorial; N12 on C13 equatorial; N7 on C8 equatorial; C4 on C13 equatorial,0.0
2,H14-O1-N2-C3 180°; N2-C3-C4-C5 -67°; C3 on C4 equatorial; C9 on C8 equatorial; N12 on C13 equatorial; N7 on C8 equatorial; C4 on C13 equatorial,5.6
3,H14-O1-N2-C3 26°; N2-C3-C4-C5 150°; C3 on C4 equatorial; C9 on C8 equatorial; N12 on C13 equatorial; N7 on C8 equatorial; C4 on C13 equatorial; hydrogen bond O1-H···N12 2.09 Å,12.4
4,H14-O1-N2-C3 -179°; N2-C3-C4-C5 -63°; C3 on C4 equatorial; C9 on C8 equatorial; N12 on C13 equatorial; N7 on C8 equatorial; C4 on C13 equatorial,13.2

O/N=C\[C@H]1CCN[C@H]2CCCN[C@@H]12:

conformer,shape,relative energy (kJ/mol)
1,H14-O1-N2-C3 179°; N2-C3-C4-C5 79°; C3 on C4 equatorial; C9 on C8 equatorial; N12 on C13 axial; N7 on C8 axial; C4 on C13 equatorial,0.0
2,H14-O1-N2-C3 -23°; N2-C3-C4-C5 -70°; C3 on C4 equatorial; C9 on C8 equatorial; N12 on C13 axial; N7 on C8 axial; C4 on C13 equatorial; hydrogen bond O1-H···N12 1.72 Å,16.9